**Enthalpies of homolysis of CCOC(=O)NCCN, computed (gas phase, 298.15 K, machine-learned potential, ±0.5 kcal/mol)**

bond	radicals formed	enthalpy of homolysis (kcal/mol)
C-C	[CH3] (methyl radical) + [CH2]OC(=O)NCCN	89.6
C-O	[CH2]C (ethyl radical) + NCCNC([O])=O	88.6
C-O	CC[O] + NCCN[C]=O	98.9
C-N	CCO[C]=O + [NH]CCN	101.5
C-N	CCOC([NH])=O + [CH2]CN	97.8
C-C	[CH2]NC(=O)OCC + [CH2]N	77.7
C-N	[CH2]CNC(=O)OCC + [NH2] (amino radical)	87.7
C-H	[CH2]COC(=O)NCCN + [H] (hydrogen atom)	102.8
C-H	C[CH]OC(=O)NCCN + [H] (hydrogen atom)	97.4
N-H	CCOC(=O)[N]CCN + [H] (hydrogen atom)	108.1
C-H	CCOC(=O)N[CH]CN + [H] (hydrogen atom)	95.0
C-H	CCOC(=O)NC[CH]N + [H] (hydrogen atom)	91.4
N-H	CCOC(=O)NCC[NH] + [H] (hydrogen atom)	99.7